**Computed heats of reaction (isolated molecules, 298.15 K, from a machine-learned potential, ±0.6 kcal/mol)**

reaction	type	heat of reaction (kcal/mol)	Gibbs energy of reaction (kcal/mol)	log10 K
CC(CC=O)C1CC1 + chlorine (ClCl) → CC(C(Cl)C=O)C1CC1 + hydrogen chloride (Cl)	chlorination of a saturated carbon	-28.7	-28.1	20.6
COCC=CCC(C)=O + bromine (BrBr) → COCC(Br)C(Br)CC(C)=O	addition of bromine to the C=C bond	-30.5	-18.2	13.3